Computed electron affinities of radicals (isolated molecules, 298.15 K, from a machine-learned potential, ±0.6 kcal/mol)

radical: anion; electron affinity (kcal/mol)
CSc1ccncc1C[NH]: CSc1ccncc1C[NH-]; 32.5
CC(=O)C1CCC(=O)[C](C(C)C)C1: CC(=O)C1CCC(=O)[C-](C(C)C)C1; 42.0
CC(=O)C1C[CH]C(=O)C(C(C)C)C1: CC(=O)C1C[CH-]C(=O)C(C(C)C)C1; 43.8
CC(=O)[C]1CCC(=O)C(C(C)C)C1: CC(=O)[C-]1CCC(=O)C(C(C)C)C1; 44.1
[CH2]C(=O)C1CCC(=O)C(C(C)C)C1: [CH2-]C(=O)C1CCC(=O)C(C(C)C)C1; 52.2
NS(=O)(=O)c1sc([O])nc1CCO: NS(=O)(=O)c1sc([O-])nc1CCO; 81.7
[NH]S(=O)(=O)c1sc(O)nc1CCO: [NH-]S(=O)(=O)c1sc(O)nc1CCO; 89.4
[O]C(=O)C(NOC(F)(F)F)C1CC1: O=C([O-])C(NOC(F)(F)F)C1CC1; 95.5